**Computed bond strengths (gas phase, 298.15 K, some bonds left out, ±3 kJ/mol)**

Clc1ccc(CCc2ccccc2)cc1

bond,radicals formed,bond dissociation enthalpy (kJ/mol)
C-C,[CH2]c1ccc(Cl)cc1 + [CH2]c1ccccc1 (benzyl radical),276.8
C-H,Clc1ccc([CH]Cc2ccccc2)cc1 + [H] (hydrogen atom),372.1
C-H,Clc1ccc(C[CH]c2ccccc2)cc1 + [H] (hydrogen atom),373.4
C-Cl,[Cl] (chlorine atom) + [c]1ccc(CCc2ccccc2)cc1,407.1
C-C,[CH2]Cc1ccc(Cl)cc1 + [c]1ccccc1 (phenyl radical),435.6
C-C,Clc1cc[c]cc1 + [CH2]Cc1ccccc1,439.1
C-H,Clc1ccc(CCc2[c]cccc2)cc1 + [H] (hydrogen atom),470.3
C-H,Clc1ccc(CCc2c[c]ccc2)cc1 + [H] (hydrogen atom),470.8
C-H,Clc1c[c]c(CCc2ccccc2)cc1 + [H] (hydrogen atom),471.2
C-H,Clc1ccc(CCc2cc[c]cc2)cc1 + [H] (hydrogen atom),472.4
C-H,Clc1[c]cc(CCc2ccccc2)cc1 + [H] (hydrogen atom),478.1

O=C(Nc1cncnn1)NC1OCC2NCCCC21

bond,radicals formed,bond dissociation enthalpy (kJ/mol)
C-N,O=[C]NC1OCC2NCCCC21 + [NH]c1cncnn1,364.3
C-H,O=C(Nc1cncnn1)NC1OC[C]2NCCCC21 + [H] (hydrogen atom),387.4
C-H,O=C(N[C]1OCC2NCCCC12)Nc1cncnn1 + [H] (hydrogen atom),394.0
C-H,O=C(Nc1cncnn1)NC1OCC2N[CH]CCC21 + [H] (hydrogen atom),394.5
C-H,O=C(Nc1cncnn1)NC1O[CH]C2NCCCC21 + [H] (hydrogen atom),402.6
N-H,O=C(Nc1cncnn1)NC1OCC2[N]CCCC21 + [H] (hydrogen atom),403.8
C-N,O=[C]Nc1cncnn1 + [NH]C1OCC2NCCCC21,407.8
C-H,O=C(Nc1cncnn1)NC1OCC2NCCC[C]21 + [H] (hydrogen atom),409.6
C-H,O=C(Nc1cncnn1)NC1OCC2NC[CH]CC21 + [H] (hydrogen atom),417.5
C-H,O=C(Nc1cncnn1)NC1OCC2NCC[CH]C21 + [H] (hydrogen atom),417.8
N-H,O=C([N]C1OCC2NCCCC21)Nc1cncnn1 + [H] (hydrogen atom),436.1
N-H,O=C([N]c1cncnn1)NC1OCC2NCCCC21 + [H] (hydrogen atom),438.4
C-H,O=C(Nc1[c]ncnn1)NC1OCC2NCCCC21 + [H] (hydrogen atom),442.3
C-N,[NH]C(=O)NC1OCC2NCCCC21 + [c]1cncnn1,457.6
C-H,O=C(Nc1cn[c]nn1)NC1OCC2NCCCC21 + [H] (hydrogen atom),473.7

CC(=O)NCC=Cc1cccc(S(C)(=O)=O)c1

bond,radicals formed,bond dissociation enthalpy (kJ/mol)
C-S,CC(=O)NCC=Cc1cccc([S](=O)=O)c1 + [CH3] (methyl radical),309.3
C-H,CC(=O)N[CH]C=Cc1cccc(S(C)(=O)=O)c1 + [H] (hydrogen atom),325.1
C-N,CC([NH])=O + [CH2]C=Cc1cccc(S(C)(=O)=O)c1,328.3
C-S,CC(=O)NCC=Cc1c[c]ccc1 + C[S](=O)=O,356.7
C-C,[CH3] (methyl radical) + CS(=O)(=O)c1cccc(C=CCN[C]=O)c1,379.8
C-C,[CH2]NC(C)=O + [CH]=Cc1cccc(S(C)(=O)=O)c1,404.8
C-N,C[C]=O (acetyl radical) + CS(=O)(=O)c1cccc(C=CC[NH])c1,411.0
C-H,[CH2]C(=O)NCC=Cc1cccc(S(C)(=O)=O)c1 + [H] (hydrogen atom),416.2
C-H,CC(=O)NCC=[C]c1cccc(S(C)(=O)=O)c1 + [H] (hydrogen atom),430.8
C-H,[CH2]S(=O)(=O)c1cccc(C=CCNC(C)=O)c1 + [H] (hydrogen atom),434.8
C-H,CC(=O)NC[C]=Cc1cccc(S(C)(=O)=O)c1 + [H] (hydrogen atom),454.4
N-H,CC(=O)[N]CC=Cc1cccc(S(C)(=O)=O)c1 + [H] (hydrogen atom),455.5
C-H,CC(=O)NCC=Cc1[c]c(S(C)(=O)=O)ccc1 + [H] (hydrogen atom),472.7
C-H,CC(=O)NCC=Cc1c[c]cc(S(C)(=O)=O)c1 + [H] (hydrogen atom),473.1
C-H,CC(=O)NCC=Cc1[c]ccc(S(C)(=O)=O)c1 + [H] (hydrogen atom),473.4
C-H,CC(=O)NCC=Cc1cc[c]c(S(C)(=O)=O)c1 + [H] (hydrogen atom),481.1
C-C,[CH]=CCNC(C)=O + CS(=O)(=O)c1c[c]ccc1,500.1